Electron affinities of radicals (computed, gas phase, 298.15 K, ±2 kJ/mol)

| radical | anion | electron affinity (kJ/mol) |
| --- | --- | --- |
| C=CC(CC[O])CC(C=C)SC | C=CC(CC[O-])CC(C=C)SC | 215.4 |
| C=CC(CC[O])CC(C=C)c1ccc(Cl)cc1 | C=CC(CC[O-])CC(C=C)c1ccc(Cl)cc1 | 227.4 |